## Reaction energies, computed (gas phase, 298.15 K, ±0.4 to 0.9 kcal/mol)

reaction: type, reaction enthalpy (kcal/mol)
N=C(O)Cc1ccco1 + C (methane) -> CCc1ccco1 (2-ethylfuran) + N=CO: exchange of groups with methane, 7.9
N=C(O)Cc1ccco1 + O[N+](=O)[O-] (nitric acid) -> N=C(O)Cc1occc1[N+](=O)[O-] + O (water): nitration of the aromatic ring with nitric acid, -27.0
N=C(O)Cc1ccco1 + C (methane) -> CC(=N)O + Cc1ccco1 (2-methylfuran): exchange of groups with methane, 1.4
N=C(O)Cc1ccco1 + ClCl (chlorine) -> N=C(O)Cc1ccc(Cl)o1 + Cl (hydrogen chloride): chlorination of the aromatic ring, -26.2
N=C(O)Cc1ccco1 + [H][H] (hydrogen) -> NC(O)Cc1ccco1: hydrogenation of the C=N bond, -14.0
N=C(O)Cc1ccco1 + O[N+](=O)[O-] (nitric acid) -> N=C(O)Cc1ccc([N+](=O)[O-])o1 + O (water): nitration of the aromatic ring with nitric acid, -24.8
N=C(O)Cc1ccco1 + ClCl (chlorine) -> N=C(O)C(Cl)c1ccco1 + Cl (hydrogen chloride): chlorination of a saturated carbon, -24.8
N=C(O)Cc1ccco1 + ClCl (chlorine) -> N=C(O)Cc1occc1Cl + Cl (hydrogen chloride): chlorination of the aromatic ring, -26.6
N=C(S)CCCO + C (methane) -> CCC(=N)S + CCO (ethanol): exchange of groups with methane, 5.2
N=C(S)CCCO + ClCl (chlorine) -> N=C(S)CC(Cl)CO + Cl (hydrogen chloride): chlorination of a saturated carbon, -31.2
N=C(S)CCCO -> N=C(S)CCC=O + [H][H] (hydrogen): loss of hydrogen from the alcohol, 17.7
N=C(S)CCCO -> C=CCC(=N)S + O (water): loss of water, 10.4
N=C(S)CCCO + ClCl (chlorine) -> N=C(S)CCC(O)Cl + Cl (hydrogen chloride): chlorination of a saturated carbon, -34.6
N=C(S)CCCO + C (methane) -> CC(=N)S + CCCO (1-propanol): exchange of groups with methane, 4.8
N=C(S)CCCO + [H][H] (hydrogen) -> NC(S)CCCO: hydrogenation of the C=N bond, -17.3
N=C([SiH3])Cc1ccc([N+](=O)[O-])cc1 + [H][H] (hydrogen) -> NC([SiH3])Cc1ccc([N+](=O)[O-])cc1: hydrogenation of the C=N bond, -22.9
N=C([SiH3])Cc1ccc([N+](=O)[O-])cc1 + ClCl (chlorine) -> N=C([SiH3])Cc1ccc([N+](=O)[O-])c(Cl)c1 + Cl (hydrogen chloride): chlorination of the aromatic ring, -22.2
N=C([SiH3])Cc1ccc([N+](=O)[O-])cc1 + C (methane) -> CC(=N)[SiH3] + Cc1ccc([N+](=O)[O-])cc1: exchange of groups with methane, 2.2
N=C([SiH3])Cc1ccc([N+](=O)[O-])cc1 + 3 [H][H] (hydrogen) -> N=C([SiH3])Cc1ccc(N)cc1 + 2 O (water): reduction of the nitro group with hydrogen, -109.5
N=C([SiH3])Cc1ccc([N+](=O)[O-])cc1 + ClCl (chlorine) -> N=C([SiH3])C(Cl)c1ccc([N+](=O)[O-])cc1 + Cl (hydrogen chloride): chlorination of a saturated carbon, -27.9
N=C([SiH3])Cc1ccc([N+](=O)[O-])cc1 + O[N+](=O)[O-] (nitric acid) -> N=C([SiH3])Cc1ccc([N+](=O)[O-])c([N+](=O)[O-])c1 + O (water): nitration of the aromatic ring with nitric acid, -19.0
N=C([SiH3])Cc1ccc([N+](=O)[O-])cc1 + ClCl (chlorine) -> N=C([SiH3])Cc1ccc([N+](=O)[O-])cc1Cl + Cl (hydrogen chloride): chlorination of the aromatic ring, -28.4
N=C([SiH3])Cc1ccc([N+](=O)[O-])cc1 + O[N+](=O)[O-] (nitric acid) -> N=C([SiH3])Cc1ccc([N+](=O)[O-])cc1[N+](=O)[O-] + O (water): nitration of the aromatic ring with nitric acid, -26.3
N=CCB(O)O + ClCl (chlorine) -> N=CC(Cl)B(O)O + Cl (hydrogen chloride): chlorination of a saturated carbon, -24.4
N=CCB(O)O + C (methane) -> CB(O)O + CC=N: exchange of groups with methane, 7.4
N=CCB(O)O + C (methane) -> C=N + CCB(O)O: exchange of groups with methane, 15.3
N=CCB(O)O + [H][H] (hydrogen) -> NCCB(O)O: hydrogenation of the C=N bond, -20.8
N=CCBr + N (ammonia) -> N=CCN + Br (hydrogen bromide): exchange of bromine for amino, 3.4
N=CCBr + C (methane) -> CBr (bromomethane) + CC=N: exchange of groups with methane, 2.6
N=CCBr + C (methane) -> C=N + CCBr (bromoethane): exchange of groups with methane, 6.4
N=CCBr + [H][H] (hydrogen) -> NCCBr: hydrogenation of the C=N bond, -24.7
N=CCBr + ClCl (chlorine) -> N=CC(Cl)Br + Cl (hydrogen chloride): chlorination of a saturated carbon, -25.4
N=CCBr + Cl (hydrogen chloride) -> N=CCCl + Br (hydrogen bromide): exchange of bromine for chlorine, 2.3
N=CCC(F)(F)F + ClCl (chlorine) -> N=CC(Cl)C(F)(F)F + Cl (hydrogen chloride): chlorination of a saturated carbon, -25.0
N=CCC(F)(F)F + C (methane) -> CCC=N + FC(F)F (fluoroform): exchange of groups with methane, 6.7
N=CCC(F)(F)F + [H][H] (hydrogen) -> NCCC(F)(F)F: hydrogenation of the C=N bond, -25.6
N=CCC(F)(F)F + C (methane) -> C=N + CCC(F)(F)F: exchange of groups with methane, 4.0
N=CCC1CCC1 + ClCl (chlorine) -> N=CCC1CC(Cl)C1 + Cl (hydrogen chloride): chlorination of a saturated carbon, -32.7
N=CCC1CCC1 + C (methane) -> CC1CCC1 (methylcyclobutane) + CC=N: exchange of groups with methane, 3.2
N=CCC1CCC1 + [H][H] (hydrogen) -> CCCCCC=N: opening of the four-membered ring with hydrogen, -33.6
N=CCC1CCC1 + [H][H] (hydrogen) -> NCCC1CCC1: hydrogenation of the C=N bond, -21.8
N=CCC1CCC1 + ClCl (chlorine) -> N=CC(Cl)C1CCC1 + Cl (hydrogen chloride): chlorination of a saturated carbon, -30.4
N=CCC1CCC1 + [H][H] (hydrogen) -> CCC(C)CC=N: opening of the four-membered ring with hydrogen, -34.7
N=CCC1CCC1 + C (methane) -> C=N + CCC1CCC1 (ethylcyclobutane): exchange of groups with methane, 8.5
N=CCCCl + ClCl (chlorine) -> N=CCC(Cl)Cl + Cl (hydrogen chloride): chlorination of a saturated carbon, -26.8
N=CCCCl + O (water) -> N=CCCO + Cl (hydrogen chloride): exchange of chlorine for hydroxyl, 2.6
N=CCCCl + C (methane) -> CCC=N + CCl (chloromethane): exchange of groups with methane, 4.1
N=CCCCl + [H][H] (hydrogen) -> NCCCCl: hydrogenation of the C=N bond, -23.7
N=CCCCl + C (methane) -> C=N + CCCCl: exchange of groups with methane, 7.3
N=CCCCl + ClCl (chlorine) -> N=CC(Cl)CCl + Cl (hydrogen chloride): chlorination of a saturated carbon, -28.2
N=CCCCl -> C=CC=N + Cl (hydrogen chloride): loss of hydrogen chloride, 11.3
N=CCOC(F)(F)F + [H][H] (hydrogen) -> NCCOC(F)(F)F: hydrogenation of the C=N bond, -25.9
N=CCOC(F)(F)F + ClCl (chlorine) -> N=CC(Cl)OC(F)(F)F + Cl (hydrogen chloride): chlorination of a saturated carbon, -27.3
N=CCOC(F)(F)F + C (methane) -> C=N + CCOC(F)(F)F: exchange of groups with methane, 4.7
N=CCOC(F)(F)F + C (methane) -> CC=N + COC(F)(F)F: exchange of groups with methane, 2.4
N=CCOc1ccccc1 + ClCl (chlorine) -> N=CC(Cl)Oc1ccccc1 + Cl (hydrogen chloride): chlorination of a saturated carbon, -30.6
N=CCOc1ccccc1 + O[N+](=O)[O-] (nitric acid) -> N=CCOc1ccc([N+](=O)[O-])cc1 + O (water): nitration of the aromatic ring with nitric acid, -31.1
N=CCOc1ccccc1 + C (methane) -> CC=N + COc1ccccc1 (anisole): exchange of groups with methane, 3.7
N=CCOc1ccccc1 + ClCl (chlorine) -> N=CCOc1ccccc1Cl + Cl (hydrogen chloride): chlorination of the aromatic ring, -27.8
N=CCOc1ccccc1 + ClCl (chlorine) -> N=CCOc1cccc(Cl)c1 + Cl (hydrogen chloride): chlorination of the aromatic ring, -29.3
N=CCOc1ccccc1 + O[N+](=O)[O-] (nitric acid) -> N=CCOc1cccc([N+](=O)[O-])c1 + O (water): nitration of the aromatic ring with nitric acid, -30.0
N=CCOc1ccccc1 + C (methane) -> C=N + CCOc1ccccc1: exchange of groups with methane, 6.0
N=CCOc1ccccc1 + [H][H] (hydrogen) -> NCCOc1ccccc1: hydrogenation of the C=N bond, -24.9
N=CCc1ccc(Cl)cc1 + C (methane) -> C=N + CCc1ccc(Cl)cc1: exchange of groups with methane, 8.1
N=CCc1ccc(Cl)cc1 + ClCl (chlorine) -> N=CCc1ccc(Cl)c(Cl)c1 + Cl (hydrogen chloride): chlorination of the aromatic ring, -27.3
N=CCc1ccc(Cl)cc1 + C (methane) -> CC=N + Cc1ccc(Cl)cc1: exchange of groups with methane, 2.6
N=CCc1ccc(Cl)cc1 + O[N+](=O)[O-] (nitric acid) -> N=CCc1ccc(Cl)c([N+](=O)[O-])c1 + O (water): nitration of the aromatic ring with nitric acid, -23.3
N=CCc1ccc(Cl)cc1 + ClCl (chlorine) -> N=CCc1ccc(Cl)cc1Cl + Cl (hydrogen chloride): chlorination of the aromatic ring, -29.0
N=CCc1ccc(Cl)cc1 + O[N+](=O)[O-] (nitric acid) -> N=CCc1ccc(Cl)cc1[N+](=O)[O-] + O (water): nitration of the aromatic ring with nitric acid, -27.5
N=CCc1ccc(Cl)cc1 + [H][H] (hydrogen) -> NCCc1ccc(Cl)cc1: hydrogenation of the C=N bond, -23.3
N=CCc1ccc(Cl)cc1 + ClCl (chlorine) -> N=CC(Cl)c1ccc(Cl)cc1 + Cl (hydrogen chloride): chlorination of a saturated carbon, -27.7
N=CCc1ccc(F)cc1 + ClCl (chlorine) -> N=CC(Cl)c1ccc(F)cc1 + Cl (hydrogen chloride): chlorination of a saturated carbon, -28.0
N=CCc1ccc(F)cc1 + ClCl (chlorine) -> N=CCc1ccc(F)c(Cl)c1 + Cl (hydrogen chloride): chlorination of the aromatic ring, -26.7
N=CCc1ccc(F)cc1 + ClCl (chlorine) -> N=CCc1ccc(F)cc1Cl + Cl (hydrogen chloride): chlorination of the aromatic ring, -29.0
N=CCc1ccc(F)cc1 + C (methane) -> CC=N + Cc1ccc(F)cc1: exchange of groups with methane, 2.7
N=CCc1ccc(F)cc1 + C (methane) -> C=N + CCc1ccc(F)cc1: exchange of groups with methane, 8.2
N=CCc1ccc(F)cc1 + [H][H] (hydrogen) -> NCCc1ccc(F)cc1: hydrogenation of the C=N bond, -23.2
N=CCc1ccc(F)cc1 + O[N+](=O)[O-] (nitric acid) -> N=CCc1ccc(F)c([N+](=O)[O-])c1 + O (water): nitration of the aromatic ring with nitric acid, -22.7
N=CCc1ccc(F)cc1 + O[N+](=O)[O-] (nitric acid) -> N=CCc1ccc(F)cc1[N+](=O)[O-] + O (water): nitration of the aromatic ring with nitric acid, -27.5